# Reaction enthalpies from bond strengths (calculated, isolated molecules, 298.15 K, bond dissociation enthalpies in kJ/mol, from a machine-learned potential, ±2 kJ/mol)

FC(F)Nc1cnns1 + chlorine (ClCl) -> FC(F)(Cl)Nc1cnns1 + hydrogen chloride (Cl)
Broken: C-H in FC(F)Nc1cnns1 422.6, Cl-Cl in chlorine (ClCl) 242.0
Formed: C-Cl in FC(F)(Cl)Nc1cnns1 347.2, H-Cl in hydrogen chloride (Cl) 431.1
ΔH = 664.6 - 778.3 = -113.7 kJ/mol

C#CCCC(=O)F + methane (C) -> C#CCCC + O=CF
Broken: C-C in C#CCCC(=O)F 406.6, C-H in methane (C) 438.0
Formed: C-C in C#CCCC 379.0, C-H in O=CF 423.3
ΔH = 844.6 - 802.3 = 42.3 kJ/mol